Distorted molecules, calculated positions (Å) and forces (eV/Å, ±0.009). Atoms in the order of the SMILES, hydrogens last

**CC(=O)O[C@H]1CC[C@H](CCl)CC1**

Energy above the relaxed shape: 1.861 eV

Positions:
C1 2.777 -0.995 -3.270
C2 2.392 -0.646 -1.863
O3 3.112 -0.732 -0.901
O4 1.118 -0.216 -1.811
C5 0.616 0.138 -0.506
C6 -0.544 1.086 -0.726
C7 -1.185 1.462 0.605
C8 -1.638 0.226 1.376
C9 -2.150 0.843 2.559
Cl10 -3.729 1.543 2.578
C11 -0.459 -0.728 1.576
C12 0.182 -1.107 0.245
H13 2.124 -1.783 -3.640
H14 3.809 -1.324 -3.291
H15 2.643 -0.129 -3.912
H16 1.418 0.635 0.043
H17 -0.196 1.975 -1.253
H18 -1.280 0.594 -1.367
H19 -2.030 2.131 0.438
H20 -0.461 2.010 1.219
H21 -2.405 -0.290 0.789
H22 -1.536 1.166 3.319
H23 -2.502 -0.319 3.280
H24 0.288 -0.242 2.214
H25 -0.785 -1.628 2.101
H26 -0.541 -1.646 -0.373
H27 1.041 -1.757 0.403

Forces:
C1 0.002 -0.029 0.031
C2 0.004 -0.006 0.023
O3 -0.013 0.000 -0.019
O4 -0.001 0.001 0.011
C5 -0.025 0.021 -0.015
C6 0.083 0.216 -0.111
C7 0.637 -0.115 -1.347
C8 1.199 0.939 -2.472
C9 -3.703 -6.857 4.525
Cl10 -0.529 1.140 -0.557
C11 -0.095 0.141 0.314
C12 -0.107 0.082 -0.037
H13 -0.001 -0.003 -0.003
H14 0.013 0.000 0.000
H15 -0.004 0.035 -0.028
H16 0.004 -0.002 -0.004
H17 0.028 -0.021 -0.053
H18 -0.016 -0.004 -0.007
H19 -0.004 -0.031 -0.010
H20 -0.010 -0.056 -0.022
H21 -0.116 0.114 0.263
H22 1.655 1.669 0.956
H23 1.042 2.753 -1.507
H24 0.001 -0.014 0.004
H25 -0.054 0.038 0.041
H26 0.013 -0.001 -0.005
H27 -0.004 -0.009 0.030

**C=C[C@@H](CC)C[C@@H](N)C=C**

Energy above the relaxed shape: 1.699 eV

Positions:
C1 -0.108 -3.173 0.687
C2 -0.780 -2.160 0.288
C3 -0.233 -0.705 -0.041
C4 -0.737 -0.324 -1.433
C5 -0.192 -1.381 -2.521
C6 -0.778 0.266 0.918
C7 -0.170 1.689 0.837
N8 -0.717 2.500 1.881
C9 1.390 1.744 0.921
C10 2.125 2.088 -0.166
H11 -0.509 -4.098 0.876
H12 0.979 -3.106 0.628
H13 -2.000 -2.120 0.270
H14 0.864 -0.875 0.026
H15 -1.805 -0.284 -1.517
H16 -0.286 0.574 -1.746
H17 0.908 -1.352 -2.479
H18 -0.535 -2.355 -2.392
H19 -0.556 -1.019 -3.566
H20 -0.460 -0.085 1.988
H21 -1.890 0.401 0.920
H22 -0.514 2.033 -0.042
H23 -0.327 3.434 1.875
H24 -0.576 2.128 2.802
H25 1.859 1.235 1.803
H26 1.740 2.533 -1.026
H27 3.247 2.133 0.019

Forces:
C1 2.959 -0.484 -0.299
C2 -4.840 4.831 -0.732
C3 -0.827 -3.064 -0.882
C4 1.936 -3.070 -1.411
C5 -0.386 3.533 -1.095
C6 0.887 0.885 4.095
C7 2.351 -1.743 2.825
N8 -1.020 0.890 0.432
C9 -1.016 -1.517 -1.561
C10 2.264 -0.209 3.449
H11 -0.960 -1.911 0.604
H12 -0.094 -0.110 0.320
H13 2.931 -0.549 0.032
H14 -0.502 0.855 -0.260
H15 -0.577 0.166 0.331
H16 0.204 1.445 -0.218
H17 -0.393 -0.119 -0.202
H18 -0.605 -1.602 0.451
H19 0.825 -0.655 1.666
H20 -0.880 0.378 -1.480
H21 0.908 -0.414 -0.184
H22 -0.676 1.765 -3.242
H23 -0.026 -0.125 -0.074
H24 0.150 -0.308 0.201
H25 -0.448 0.842 -0.747
H26 -0.676 0.442 -1.274
H27 -1.491 -0.151 -0.747

**C=C(C)/C=C(\SC)C1CC1**

Energy above the relaxed shape: 5.441 eV

Positions:
C1 -0.179 1.554 -3.135
C2 0.192 0.655 -2.243
C3 0.809 -0.560 -2.797
C4 -0.001 0.838 -0.735
C5 0.310 0.142 0.332
S6 1.312 -1.308 0.268
C7 1.016 -2.088 1.802
C8 -0.089 0.537 1.780
C9 -1.297 1.295 1.856
C10 -1.256 -0.092 2.240
H11 -0.171 1.630 -4.022
H12 -0.668 2.497 -2.697
H13 1.869 -0.592 -2.400
H14 0.790 -0.503 -3.827
H15 0.387 -1.520 -2.342
H16 -0.554 1.756 -0.581
H17 0.177 -2.688 1.643
H18 1.728 -2.858 1.700
H19 1.126 -1.810 2.576
H20 0.717 0.700 2.376
H21 -1.215 1.972 2.660
H22 -1.785 1.573 1.138
H23 -1.220 -0.419 3.311
H24 -1.928 -0.720 1.754

Forces:
C1 -2.333 3.220 13.137
C2 0.166 -1.131 1.397
C3 1.464 -1.975 3.831
C4 -0.879 1.664 -3.263
C5 0.906 -1.098 2.118
S6 0.499 1.289 -0.623
C7 -1.868 -7.745 -17.235
C8 1.738 -1.165 -6.659
C9 3.946 0.036 8.648
C10 -1.952 -2.584 4.486
H11 0.715 -0.212 -11.933
H12 0.700 -1.225 -0.486
H13 -0.805 -0.040 -0.789
H14 0.053 -0.397 -2.108
H15 0.202 1.221 -1.012
H16 -0.005 0.142 0.278
H17 -1.954 -0.435 0.476
H18 1.389 -1.107 0.005
H19 2.170 7.758 17.404
H20 1.894 0.494 1.817
H21 -0.532 0.961 0.673
H22 -4.982 2.748 -7.836
H23 -0.307 0.792 -0.821
H24 -0.227 -1.212 -1.504